## Proton affinity by substituent, calculated (isolated molecules, 298.15 K, ±0.03 eV)

substituent: molecule; product; proton affinity (eV)
formyl: O=Cc1ccc2nc(Cc3ccccc3)[nH]c2c1; O=Cc1ccc2[nH+]c(Cc3ccccc3)[nH]c2c1; 9.960
H: c1ccc(Cc2nc3ccccc3[nH]2)cc1; c1ccc(Cc2[nH]c3ccccc3[nH+]2)cc1; 10.207
methoxy: COc1ccc2nc(Cc3ccccc3)[nH]c2c1; COc1ccc2[nH+]c(Cc3ccccc3)[nH]c2c1; 10.305
aminomethyl: NCc1ccc2nc(Cc3ccccc3)[nH]c2c1; NCc1ccc2[nH+]c(Cc3ccccc3)[nH]c2c1; 10.351
amino: Nc1ccc2nc(Cc3ccccc3)[nH]c2c1; Nc1ccc2[nH+]c(Cc3ccccc3)[nH]c2c1; 10.384